## Calculated geometry (gas phase, Å, at the energy minimum)

### OCCCOCOCB(O)O, C5H13BO5

24
C5H13BO5
O -1.0428 -3.0634 0.6937
C -1.0147 -3.1904 -0.7231
C -0.9614 -1.8002 -1.3143
C 0.2770 -1.0470 -0.8862
O 0.2632 0.2166 -1.5392
C 1.3215 1.0357 -1.1535
O 1.2380 1.4609 0.1777
C 0.1053 2.2977 0.4316
B 0.1353 2.6930 1.9593
O -0.8383 3.5027 2.4522
O 1.1198 2.2288 2.7714
H -1.1038 -3.9386 1.0783
H -1.9069 -3.7094 -1.0812
H -0.1377 -3.7658 -1.0371
H -1.8452 -1.2414 -1.0053
H -0.9788 -1.8734 -2.4026
H 0.2922 -0.9153 0.1955
H 1.1821 -1.5947 -1.1777
H 1.2932 1.8932 -1.8287
H 2.2752 0.5078 -1.2317
H -0.8189 1.7718 0.1781
H 0.1481 3.1862 -0.2094
H -0.7222 3.6708 3.3895
H 1.7197 1.6745 2.2628

Rotational constants (GHz): 1.537, 0.449, 0.390

### CC(C)(CN)CCc1ccccc1, C12H19N

32
C12H19N
C 1.8702 -1.6127 1.4645
C 0.3621 -1.3828 1.3920
C -0.1810 -1.2583 2.8154
C -0.2681 -2.5972 0.7047
N -1.7060 -2.4329 0.4946
C 0.0419 -0.0814 0.6455
C 0.4072 -0.0575 -0.8392
C 0.0881 1.2793 -1.4484
C 1.0473 2.2896 -1.5055
C 0.7343 3.5433 -2.0203
C -0.5497 3.8049 -2.4848
C -1.5149 2.8046 -2.4336
C -1.1965 1.5532 -1.9189
H 2.3641 -0.7616 1.9352
H 2.0965 -2.5013 2.0562
H 2.3056 -1.7529 0.4750
H -0.0002 -2.1728 3.3837
H -1.2523 -1.0533 2.8181
H 0.3082 -0.4351 3.3377
H -0.0159 -3.4862 1.2980
H 0.1941 -2.7328 -0.2743
H -2.0644 -3.1990 -0.0592
H -2.1969 -2.4686 1.3780
H 0.5610 0.7393 1.1505
H -1.0271 0.1192 0.7316
H 1.4689 -0.2719 -0.9740
H -0.1565 -0.8325 -1.3600
H 2.0488 2.0903 -1.1448
H 1.4919 4.3136 -2.0597
H -0.7957 4.7784 -2.8848
H -2.5152 2.9988 -2.7954
H -1.9498 0.7763 -1.8779

Rotational constants (GHz): 1.659, 0.375, 0.339